## Computed geometry of O=[N+]([O-])[C@@H]1CC[C@@H]2OCS[C@H]21, C6H9NO3S (isolated molecules, Å, at the energy minimum)

Rotational constants (GHz): 1.649, 0.764, 0.585

20
C6H9NO3S
H 2.16 -2.70 1.31
O 0.72 -1.33 1.71
H -1.52 0.65 2.05
H -0.91 2.38 -0.09
C -0.41 0.53 -1.13
C -1.16 1.33 -0.02
S 1.38 -1.78 -0.85
H -0.99 -1.25 0.58
H 0.09 1.32 1.79
C 1.20 -2.39 0.92
O -0.13 1.28 -3.31
O 0.98 2.29 -1.73
H -2.23 1.22 -0.16
N 0.20 1.44 -2.14
C -0.71 0.73 1.34
H 0.50 -3.22 0.91
H -1.06 -0.13 -1.70
C 0.64 -0.23 -0.34
C -0.16 -0.61 0.89
H 1.41 0.48 -0.05